Enthalpies of isomers, computed (gas phase, 298.15 K):

C15H20O3 (±1.2 kJ/mol):

isomer,ΔH relative to the lowest isomer listed (kJ/mol)
COc1ccc(/C=C/C(=O)OCC(C)(C)C)cc1,0
COc1ccc(/C=C\C(=O)OCC(C)(C)C)cc1,19

C6H14N2O2 (±1.9 kJ/mol):

isomer,ΔH relative to the lowest isomer listed (kJ/mol)
CN(CCN)C(=O)CCO,0
CN(CCO)C(=O)CCN,2
CN(C)CN(C)C(=O)CO,48

C5H6N6O4 (±1 kJ/mol):

isomer,ΔH relative to the lowest isomer listed (kJ/mol)
CO[C@H](O)[C@@H](n1nnc(C#N)n1)[N+](=O)[O-],0
CO[C@H](O)[C@H](n1nnc(C#N)n1)[N+](=O)[O-],9

C4H6F2O2 (±0.8 kJ/mol):

isomer,ΔH relative to the lowest isomer listed (kJ/mol)
OC/C(O)=C/C(F)F,0
OC/C(O)=C\C(F)F,8